A distorted molecule, calculated positions (Å) and forces (eV/Å, ±0.009). Atoms in the order of the SMILES, hydrogens last

C=C(C)CC(=O)/C=C/c1ccc(C)cc1:

Energy above the relaxed shape: 3.87 eV

atom x y z Fx Fy Fz
C1 0.37 1.62 3.91 0.46 1.22 -0.95
C2 0.07 0.32 3.89 -2.56 -0.12 0.34
C3 -1.40 -0.13 4.19 4.93 -0.38 1.87
C4 1.02 -0.75 3.51 -2.57 -1.68 0.22
C5 0.61 -1.46 2.22 -0.99 -5.44 2.14
O6 0.32 -2.77 2.35 1.19 5.65 -1.13
C7 0.48 -0.70 1.01 0.70 1.67 -2.51
C8 0.25 -1.29 -0.22 -2.18 0.55 0.57
C9 -0.01 -0.58 -1.55 2.05 0.67 1.95
C10 0.34 0.89 -1.70 -1.40 -4.59 1.22
C11 0.27 1.45 -2.89 -1.96 -4.60 -4.66
C12 -0.14 0.62 -4.18 2.18 -4.60 9.00
C13 -0.19 1.08 -5.45 -1.34 5.95 -2.96
C14 -0.29 -0.80 -3.88 -0.60 3.02 -1.41
C15 -0.32 -1.39 -2.65 1.24 3.75 2.06
H16 1.35 2.02 3.53 -1.01 -0.58 0.75
H17 -0.42 2.38 4.09 0.72 -0.64 0.05
H18 -1.41 -0.75 5.06 0.26 -0.65 0.65
H19 -1.95 0.66 4.45 -2.32 3.21 0.49
H20 -1.77 -0.69 3.46 -1.52 -1.87 -3.05
H21 1.90 -0.27 3.48 3.83 1.65 -0.95
H22 1.15 -1.48 4.29 -0.47 -0.29 -0.03
H23 0.71 0.44 1.04 -0.39 -2.22 0.25
H24 -0.12 -2.36 -0.14 0.90 1.06 -0.38
H25 0.51 1.47 -0.81 0.27 0.23 0.34
H26 0.31 2.43 -3.00 0.59 4.37 -0.63
H27 0.54 2.01 -5.55 -1.18 -2.12 -0.56
H28 -1.22 1.63 -5.41 1.27 -0.63 -0.93
H29 -0.22 0.35 -6.23 0.35 -0.07 -0.38
H30 -0.60 -1.50 -4.61 -0.05 -0.23 -1.63
H31 -0.49 -2.39 -2.53 -0.41 -2.30 0.29